# Computed conformers (isolated molecules, atoms numbered as in the SMILES, hydrogens last, machine-learned potential, ±0.1 kcal/mol)

## C[C@](N)(C#N)CCO

{"conformer": "1", "shape": "C1-C2-N3-H12 -172°; C1-C2-C6-C7 -58°; C2-C6-C7-O8 -67°; C6-C7-O8-H18 47°; hydrogen bond O8-H···N3 2.03 Å", "energy_above_the_lowest_kcal_per_mol": 0.00}
{"conformer": "2", "shape": "C1-C2-N3-H12 -65°; C1-C2-C6-C7 166°; C2-C6-C7-O8 62°; C6-C7-O8-H18 -173°; hydrogen bond N3-H···O8 2.12 Å", "energy_above_the_lowest_kcal_per_mol": 0.25}
{"conformer": "3", "shape": "C1-C2-N3-H12 -61°; C1-C2-C6-C7 178°; C2-C6-C7-O8 71°; C6-C7-O8-H18 -56°; hydrogen bond O8-H···N3 2.07 Å", "energy_above_the_lowest_kcal_per_mol": 0.84}
{"conformer": "4", "shape": "C1-C2-N3-H12 -158°; C1-C2-C6-C7 -164°; C2-C6-C7-O8 80°; C6-C7-O8-H18 -41°; hydrogen bond O8-H···N3 2.12 Å", "energy_above_the_lowest_kcal_per_mol": 1.79}
{"conformer": "5", "shape": "C1-C2-N3-H12 -174°; C1-C2-C6-C7 72°; C2-C6-C7-O8 -69°; C6-C7-O8-H18 178°", "energy_above_the_lowest_kcal_per_mol": 1.93}

## C[C@](N)(C#N)CN

{"conformer": "1", "shape": "C1-C2-N3-H11 -69°; C1-C2-C6-N7 -180°; C2-C6-N7-H15 163°", "energy_above_the_lowest_kcal_per_mol": 0.00}
{"conformer": "2", "shape": "C1-C2-N3-H11 -177°; C1-C2-C6-N7 65°; C2-C6-N7-H15 59°", "energy_above_the_lowest_kcal_per_mol": 1.65}
{"conformer": "3", "shape": "C1-C2-N3-H11 -171°; C1-C2-C6-N7 -60°; C2-C6-N7-H15 72°", "energy_above_the_lowest_kcal_per_mol": 1.74}
{"conformer": "4", "shape": "C1-C2-N3-H11 -49°; C1-C2-C6-N7 -63°; C2-C6-N7-H15 -151°", "energy_above_the_lowest_kcal_per_mol": 2.85}

## C[C@](N)(C#N)COc1ccccc1

{"conformer": "1", "shape": "C1-C2-N3-H17 -64°; C1-C2-C6-O7 -179°; C2-C6-O7-C8 -179°; C6-O7-C8-C9 178°", "energy_above_the_lowest_kcal_per_mol": 0.00}
{"conformer": "2", "shape": "C1-C2-N3-H17 -52°; C1-C2-C6-O7 62°; C2-C6-O7-C8 180°; C6-O7-C8-C9 -180°", "energy_above_the_lowest_kcal_per_mol": 0.93}
{"conformer": "3", "shape": "C1-C2-N3-H17 -176°; C1-C2-C6-O7 -63°; C2-C6-O7-C8 -179°; C6-O7-C8-C9 0°", "energy_above_the_lowest_kcal_per_mol": 1.60}
{"conformer": "4", "shape": "C1-C2-N3-H17 -54°; C1-C2-C6-O7 -63°; C2-C6-O7-C8 -179°; C6-O7-C8-C9 180°", "energy_above_the_lowest_kcal_per_mol": 1.65}
{"conformer": "5", "shape": "C1-C2-N3-H17 174°; C1-C2-C6-O7 -177°; C2-C6-O7-C8 -179°; C6-O7-C8-C9 -3°", "energy_above_the_lowest_kcal_per_mol": 2.06}